# Calculated conformers (gas phase, atoms numbered as in the SMILES, hydrogens last, ±0.4 kJ/mol)

## COc1ccccc1S(N)(=O)=O

conformer: shape | ΔE (kJ/mol)
1: C1-O2-C3-C4 -76°; C7-C8-S9-N10 -124°; C8-S9-N10-H20 -57° | 0.0
2: C1-O2-C3-C4 3°; C7-C8-S9-N10 122°; C8-S9-N10-H20 -133° | 2.1
3: C1-O2-C3-C4 73°; C7-C8-S9-N10 120°; C8-S9-N10-H20 -144° | 6.2
4: C1-O2-C3-C4 0°; C7-C8-S9-N10 0°; C8-S9-N10-H20 116° | 12.5

## CC(C)c1nncnc1CS[C@H]1CCO[C@H]2NCC[C@@]21O

1: C1-C2-C4-N5 59°; N8-C9-C10-S11 -100°; C9-C10-S11-C12 -159°; C10-S11-C12-C13 -49°; C19-C20-O21-H43 83°; S11 on C12 equatorial; N17 on C16 equatorial; C19 on C20 equatorial; O21 on C20 axial; hydrogen bond O21-H···N17 2.18 Å | 0.0
2: C1-C2-C4-N5 62°; N8-C9-C10-S11 -106°; C9-C10-S11-C12 59°; C10-S11-C12-C13 73°; C19-C20-O21-H43 83°; S11 on C12 equatorial; N17 on C16 equatorial; C19 on C20 equatorial; O21 on C20 axial; hydrogen bond O21-H···N17 2.21 Å | 0.2
3: C1-C2-C4-N5 -43°; N8-C9-C10-S11 102°; C9-C10-S11-C12 -62°; C10-S11-C12-C13 157°; C19-C20-O21-H43 147°; S11 on C12 equatorial; N17 on C16 equatorial; C19 on C20 equatorial; O21 on C20 axial; hydrogen bond O21-H···O15 2.22 Å | 5.9
4: C1-C2-C4-N5 -60°; N8-C9-C10-S11 -102°; C9-C10-S11-C12 -160°; C10-S11-C12-C13 -51°; C19-C20-O21-H43 143°; S11 on C12 equatorial; N17 on C16 equatorial; C19 on C20 equatorial; O21 on C20 axial; hydrogen bond O21-H···O15 2.18 Å | 6.9